## Enthalpies of isomers, computed (gas phase, 298.15 K)

### C18H25N3OS (±0.04 eV)

isomer	enthalpy above the lowest of these (eV)
Oc1cc2snnc2c(CCC[C@H]2CC[C@@H]3CCCC[C@H]3C2)n1	0.000
CC(C)[C@]1(/C=N/c2nccs2)CCC[C@]2(C#N)CCCOC[C@@H]21	1.425
CC(C)(C)c1ncccc1CC[C@H]1CC[C@H](Oc2cnsn2)C1	0.730

### C13H26BN2O2P (±0.013 eV)

isomer	enthalpy above the lowest of these (eV)
C[C@H]1CCN[C@H](P(C)C)[C@@H](/C=N/[C@H]2C[C@@H]2B(O)O)C1	0.141
C[C@H]1CCN[C@H](P(C)C)[C@H](/C=N/[C@@H]2C[C@H]2B(O)O)C1	0.298
C[C@H]1CCN[C@H](P(C)C)[C@H](/C=N/[C@@H]2C[C@@H]2B(O)O)C1	0.000
C[C@H]1CCN[C@@H](P(C)C)[C@H](/C=N\[C@@H]2C[C@H]2B(O)O)C1	0.239